Conformers (calculated, isolated molecules, atoms numbered as in the SMILES, hydrogens last, ±0.1 kcal/mol):

C=C[C@@H](S/C=C\C1CCC1)c1cccs1:

{"conformer": "1", "shape": "C1-C2-C3-S4 115°; C2-C3-S4-C5 -61°; C3-S4-C5-C6 -149°; C5-C6-C7-C8 142°; C2-C3-C11-C12 116°", "delta_e_kcal_per_mol": 0.00}
{"conformer": "2", "shape": "C1-C2-C3-S4 112°; C2-C3-S4-C5 177°; C3-S4-C5-C6 150°; C5-C6-C7-C8 -140°; C2-C3-C11-C12 111°", "delta_e_kcal_per_mol": 0.20}
{"conformer": "3", "shape": "C1-C2-C3-S4 116°; C2-C3-S4-C5 -60°; C3-S4-C5-C6 179°; C5-C6-C7-C8 125°; C2-C3-C11-C12 117°", "delta_e_kcal_per_mol": 0.40}
{"conformer": "4", "shape": "C1-C2-C3-S4 110°; C2-C3-S4-C5 171°; C3-S4-C5-C6 68°; C5-C6-C7-C8 141°; C2-C3-C11-C12 111°", "delta_e_kcal_per_mol": 1.15}

CC(C)CO[SiH2]c1cccs1:

{"conformer": "1", "shape": "C1-C2-C4-O5 -61°; C2-C4-O5-Si6 163°; C4-O5-Si6-C7 -53°; O5-Si6-C7-C8 117°", "delta_e_kcal_per_mol": 0.00}
{"conformer": "2", "shape": "C1-C2-C4-O5 -178°; C2-C4-O5-Si6 180°; C4-O5-Si6-C7 -59°; O5-Si6-C7-C8 114°", "delta_e_kcal_per_mol": 0.22}
{"conformer": "3", "shape": "C1-C2-C4-O5 -62°; C2-C4-O5-Si6 165°; C4-O5-Si6-C7 -53°; O5-Si6-C7-C8 116°", "delta_e_kcal_per_mol": 0.25}
{"conformer": "4", "shape": "C1-C2-C4-O5 177°; C2-C4-O5-Si6 -99°; C4-O5-Si6-C7 58°; O5-Si6-C7-C8 81°", "delta_e_kcal_per_mol": 0.30}
{"conformer": "5", "shape": "C1-C2-C4-O5 175°; C2-C4-O5-Si6 162°; C4-O5-Si6-C7 -62°; O5-Si6-C7-C8 -85°", "delta_e_kcal_per_mol": 0.49}

Cc1ccc(CN(C)/C=C\[N+](=O)[O-])cc1:

{"conformer": "1", "shape": "C4-C5-C6-N7 23°; C5-C6-N7-C8 73°; C6-N7-C9-C10 161°; C9-C10-N11-O12 -22°", "delta_e_kcal_per_mol": 0.00}
{"conformer": "2", "shape": "C4-C5-C6-N7 28°; C5-C6-N7-C8 70°; C6-N7-C9-C10 162°; C9-C10-N11-O12 -22°", "delta_e_kcal_per_mol": 0.02}
{"conformer": "3", "shape": "C4-C5-C6-N7 -45°; C5-C6-N7-C8 -64°; C6-N7-C9-C10 173°; C9-C10-N11-O12 162°", "delta_e_kcal_per_mol": 0.75}
{"conformer": "4", "shape": "C4-C5-C6-N7 53°; C5-C6-N7-C8 -118°; C6-N7-C9-C10 19°; C9-C10-N11-O12 24°", "delta_e_kcal_per_mol": 1.14}